Distorted molecules, calculated forces (meV/Å, ±9) and positions (Å). Atoms in the order of the SMILES, hydrogens last

**C=C[C@H](N/C=C\C(F)F)c1cccs1**

Energy above the relaxed shape: 1372 meV

atom Fx Fy Fz x y z
C1 -6 4 -30 2.809 0.511 1.677
C2 -90 36 53 1.717 -0.179 1.356
C3 -104 7 -438 0.844 0.163 0.182
N4 1209 263 3588 -0.480 0.520 0.686
C5 4389 -4538 -9848 -1.479 0.984 -0.018
C6 -4798 3195 2662 -2.561 1.603 0.061
C7 -746 364 54 -2.941 2.024 1.434
F8 60 -23 8 -1.882 2.617 2.084
F9 -129 126 143 -3.935 2.945 1.383
C10 -59 19 1 0.747 -0.992 -0.775
C11 17 31 5 1.433 -1.171 -1.943
C12 26 18 -8 1.150 -2.419 -2.564
C13 -27 3 38 0.252 -3.158 -1.850
S14 4 -25 -18 -0.257 -2.346 -0.430
H15 2 7 5 3.123 1.364 1.091
H16 -3 -12 -10 3.419 0.237 2.526
H17 0 -13 4 1.404 -1.034 1.944
H18 -56 18 6 1.309 0.996 -0.360
H19 650 -364 658 -0.443 1.077 1.525
H20 -636 1062 3172 -1.263 0.593 -1.238
H21 312 -188 -95 -3.270 1.819 -0.723
H22 -5 20 56 -3.275 1.212 2.080
H23 -16 -9 -6 2.118 -0.435 -2.338
H24 2 -2 -1 1.583 -2.744 -3.497
H25 5 0 0 -0.154 -4.126 -2.092

**O=C(O)C[C@H]1COC(=O)[C@H]1[C@@H]1CO1**

Energy above the relaxed shape: 1390 meV

atom Fx Fy Fz x y z
O1 -589 -475 585 -3.088 -0.374 0.990
C2 1485 3694 -3216 -2.175 -1.112 1.289
O3 -460 -2916 2089 -2.219 -2.160 1.985
C4 -186 -811 2366 -0.769 -0.836 0.764
C5 1177 58 -4129 -0.722 0.423 0.006
C6 -21 4398 2142 -0.880 1.636 0.754
O7 -1611 691 1550 0.485 2.018 1.281
C8 -1766 -1807 -3521 1.425 1.445 0.609
O9 2292 484 1100 2.589 1.466 0.758
C10 -177 -768 -25 0.732 0.700 -0.587
C11 -483 604 -2550 1.503 -0.522 -1.025
C12 470 -3972 4194 2.199 -0.577 -2.349
O13 659 590 1530 0.942 -1.226 -2.269
H14 -524 -303 316 -3.132 -2.278 2.248
H15 -450 454 -1120 -0.101 -0.911 1.682
H16 171 -720 -491 -0.482 -1.655 0.145
H17 707 -256 1282 -1.437 0.414 -0.878
H18 26 -149 -355 -1.477 1.585 1.671
H19 263 -1925 333 -1.192 2.611 0.220
H20 -281 -49 606 0.697 1.374 -1.465
H21 128 -935 409 1.877 -1.132 -0.246
H22 -25 4139 -2851 2.290 0.247 -2.867
H23 -800 -24 -244 3.120 -1.191 -2.354